# Computed bond lengths and angles (isolated molecules, atoms numbered as in the SMILES, hydrogens last)

## CS[C@@H]1C[C@H](F)[C@@H]1N(C)C

| bond | length (Å) |
| --- | --- |
| C1-S2 | 1.801 |
| S2-C3 | 1.795 |
| C3-C4 | 1.552 |
| C4-C5 | 1.533 |
| C5-F6 | 1.384 |
| C5-C7 | 1.543 |
| C7-N8 | 1.437 |
| N8-C9 | 1.455 |
| N8-C10 | 1.455 |
| C7-C3 | 1.562 |

| angle | value (degrees) |
| --- | --- |
| C1-S2-C3 | 103.8 |
| S2-C3-C4 | 117.9 |
| S2-C3-C7 | 120.9 |
| C4-C3-C7 | 88.2 |
| C3-C4-C5 | 90.2 |
| C4-C5-F6 | 111.2 |
| C4-C5-C7 | 89.5 |
| F6-C5-C7 | 113.2 |
| C5-C7-N8 | 118.7 |
| C5-C7-C3 | 89.5 |
| N8-C7-C3 | 120.3 |
| C7-N8-C9 | 110.1 |
| C7-N8-C10 | 109.8 |
| C9-N8-C10 | 109.9 |

## CS[C@@H]1C[C@H](F)[C@H]1N(C)C

| bond | length (Å) |
| --- | --- |
| C1-S2 | 1.801 |
| S2-C3 | 1.793 |
| C3-C4 | 1.549 |
| C4-C5 | 1.528 |
| C5-F6 | 1.379 |
| C5-C7 | 1.529 |
| C7-N8 | 1.440 |
| N8-C9 | 1.454 |
| N8-C10 | 1.455 |
| C7-C3 | 1.546 |

| angle | value (degrees) |
| --- | --- |
| C1-S2-C3 | 98.5 |
| S2-C3-C4 | 118.9 |
| S2-C3-C7 | 116.3 |
| C4-C3-C7 | 88.4 |
| C3-C4-C5 | 87.1 |
| C4-C5-F6 | 116.5 |
| C4-C5-C7 | 89.9 |
| F6-C5-C7 | 116.9 |
| C5-C7-N8 | 117.2 |
| C5-C7-C3 | 87.2 |
| N8-C7-C3 | 118.1 |
| C7-N8-C9 | 110.8 |
| C7-N8-C10 | 110.0 |
| C9-N8-C10 | 110.3 |

## O=C(CS)c1ccncc1

| bond | length (Å) |
| --- | --- |
| O1=C2 | 1.213 |
| C2-C3 | 1.511 |
| C3-S4 | 1.816 |
| C2-C5 | 1.497 |
| C5:C6 | 1.392 |
| C6:C7 | 1.387 |
| C7:N8 | 1.337 |
| N8:C9 | 1.334 |
| C9:C10 | 1.391 |
| C10:C5 | 1.391 |

| angle | value (degrees) |
| --- | --- |
| O1-C2-C3 | 119.8 |
| O1-C2-C5 | 120.7 |
| C3-C2-C5 | 119.5 |
| C2-C3-S4 | 109.9 |
| C2-C5-C6 | 118.5 |
| C2-C5-C10 | 123.4 |
| C6-C5-C10 | 118.0 |
| C5-C6-C7 | 118.8 |
| C6-C7-N8 | 123.7 |
| C7-N8-C9 | 117.0 |
| N8-C9-C10 | 123.8 |
| C9-C10-C5 | 118.7 |